**Computed reaction enthalpies from bond strengths (gas phase, 298.15 K, bond dissociation enthalpies in kJ/mol, from a machine-learned potential, ±2 kJ/mol)**

COCC=NCC(C)C + chloromethane, CCl -> CC=NCC(C)C + COCCl; broken C-C in COCC=NCC(C)C 355.5, C-Cl in chloromethane, CCl 349.7; formed C-C in CC=NCC(C)C 380.0, C-Cl in COCCl 349.0; ΔH 705.2 - 729.0 = -23.8 kJ/mol